## Computed geometry and vibrations (gas phase, Å, at the energy minimum)

### N[C@@H]1N[C@H]1C1CCC1, C6H12N2

20
C6H12N2
N -2.7838 1.4315 0.6951
C -1.4224 0.9822 0.7571
N -0.4611 1.6588 -0.1196
C -0.8877 0.2774 -0.4203
C 0.1643 -0.7837 -0.3167
C 1.3115 -0.7733 -1.3539
C 2.2713 -1.2109 -0.2270
C 1.2371 -0.6820 0.7910
H -3.4230 0.6622 0.8425
H -2.9684 2.1202 1.4116
H -1.0048 0.7394 1.7288
H -0.9941 2.2905 -0.7079
H -1.5893 0.1702 -1.2406
H -0.3112 -1.7671 -0.2920
H 1.5164 0.2509 -1.6645
H 1.2174 -1.4110 -2.2305
H 3.2669 -0.7742 -0.2107
H 2.3567 -2.2955 -0.1786
H 1.0802 -1.2494 1.7063
H 1.4239 0.3639 1.0300

Harmonic vibrations (cm^-1): 81, 120, 159, 214, 252, 322, 394, 486, 568, 652, 756, 790, 795, 874, 900, 912, 940, 954, 969, 1013, 1021, 1047, 1122, 1141, 1146, 1182, 1209, 1238, 1250, 1260, 1263, 1269, 1277, 1292, 1301, 1369, 1394, 1481, 1490, 1497, 1518, 1661, 3045, 3061, 3063, 3067, 3114, 3115, 3123, 3134, 3136, 3506, 3512, 3594
Zero-point energy: 473 kJ/mol
Entropy at 298.15 K (vibrations below 60 cm^-1 counted as 60): 366.9 J/(mol K)
Rotational constants (GHz): 5.705, 1.131, 1.090

### CC(C)(C)c1cocc1O, C8H12O2

22
C8H12O2
C -1.2034 -1.2384 0.7454
C -0.6376 -0.3619 -0.3763
C -0.5418 -1.1868 -1.6566
C -1.5716 0.8289 -0.6139
C 0.7248 0.1418 0.0186
C 1.9128 -0.0541 -0.6106
O 2.9377 0.5560 0.0368
C 2.3962 1.1727 1.1270
C 1.0588 0.9501 1.1590
O 0.1345 1.3778 2.0662
H -1.2907 -0.6752 1.6729
H -2.1935 -1.6040 0.4690
H -0.5569 -2.0978 0.9236
H -0.1570 -0.5887 -2.4835
H 0.1091 -2.0513 -1.5216
H -1.5312 -1.5498 -1.9353
H -1.1933 1.4572 -1.4205
H -2.5654 0.4741 -0.8913
H -1.6615 1.4380 0.2837
H 2.1791 -0.5898 -1.5024
H 3.0710 1.7145 1.7631
H 0.5799 1.8866 2.7468

Harmonic vibrations (cm^-1): 68, 144, 180, 235, 256, 274, 291, 301, 304, 319, 360, 386, 466, 512, 590, 600, 668, 697, 734, 803, 846, 888, 948, 958, 966, 1050, 1059, 1073, 1117, 1175, 1220, 1249, 1249, 1275, 1310, 1345, 1399, 1400, 1428, 1464, 1485, 1497, 1497, 1510, 1512, 1529, 1594, 1668, 3027, 3030, 3034, 3103, 3105, 3106, 3110, 3126, 3129, 3280, 3287, 3845
Zero-point energy: 491 kJ/mol
Entropy at 298.15 K (vibrations below 60 cm^-1 counted as 60): 406.0 J/(mol K)
Rotational constants (GHz): 2.044, 1.157, 0.880